**Conformers, calculated (isolated molecules, atoms numbered as in the SMILES, hydrogens last, ±0.004 eV)**

**CC(=O)ON(C(N)=O)/C(=N/c1nnsn1)c1nnsc1C**

conformer	shape	relative energy (eV)
1	C1-C2-O4-N5 169°; C2-O4-N5-C6 -80°; O4-N5-C6-N7 -174°; N5-C6-N7-H25 0°; O4-N5-C9-N10 173°; hydrogen bond N7-H···N10 1.93 Å	0.000
2	C1-C2-O4-N5 -179°; C2-O4-N5-C6 79°; O4-N5-C6-N7 178°; N5-C6-N7-H25 178°; O4-N5-C9-N10 -178°; hydrogen bond N7-H···N10 1.92 Å	0.051
3	C1-C2-O4-N5 -170°; C2-O4-N5-C6 -125°; O4-N5-C6-N7 13°; N5-C6-N7-H25 -21°; O4-N5-C9-N10 4°	0.093
4	C1-C2-O4-N5 -169°; C2-O4-N5-C6 -97°; O4-N5-C6-N7 -8°; N5-C6-N7-H25 -19°; O4-N5-C9-N10 -1°	0.133
5	C1-C2-O4-N5 -2°; C2-O4-N5-C6 -88°; O4-N5-C6-N7 -171°; N5-C6-N7-H25 -9°; O4-N5-C9-N10 179°; hydrogen bond N7-H···N10 1.91 Å	0.149

**CC(=O)ON(C(N)=O)/C(=N\c1nnsn1)c1nnsc1C**

conformer	shape	relative energy (eV)
1	C1-C2-O4-N5 170°; C2-O4-N5-C6 98°; O4-N5-C6-N7 -48°; N5-C6-N7-H25 -30°; O4-N5-C9-N10 -9°; hydrogen bond N7-H···O3 2.14 Å	0.000
2	C1-C2-O4-N5 -175°; C2-O4-N5-C6 -96°; O4-N5-C6-N7 5°; N5-C6-N7-H25 -30°; O4-N5-C9-N10 -65°	0.017
3	C1-C2-O4-N5 171°; C2-O4-N5-C6 -81°; O4-N5-C6-N7 -162°; N5-C6-N7-H25 -6°; O4-N5-C9-N10 26°; hydrogen bond N7-H···N17 1.98 Å	0.026
4	C1-C2-O4-N5 -5°; C2-O4-N5-C6 -118°; O4-N5-C6-N7 19°; N5-C6-N7-H25 -171°; O4-N5-C9-N10 17°	0.035

**CC(=O)ON(c1cccc(S[C@H]2S[C@H]2N(C)C)c1)[Si](C)(C)C**

conformer	shape	relative energy (eV)
1	C1-C2-O4-N5 -178°; C2-O4-N5-C6 90°; O4-N5-C6-C7 2°; C9-C10-S11-C12 -130°; C10-S11-C12-S13 -170°	0.000
2	C1-C2-O4-N5 -174°; C2-O4-N5-C6 86°; O4-N5-C6-C7 178°; C9-C10-S11-C12 150°; C10-S11-C12-S13 101°	0.045
3	C1-C2-O4-N5 175°; C2-O4-N5-C6 -89°; O4-N5-C6-C7 -3°; C9-C10-S11-C12 49°; C10-S11-C12-S13 -170°	0.110
4	C1-C2-O4-N5 177°; C2-O4-N5-C6 -91°; O4-N5-C6-C7 -4°; C9-C10-S11-C12 -58°; C10-S11-C12-S13 -170°	0.167